Computed conformers (isolated molecules, atoms numbered as in the SMILES, hydrogens last, machine-learned potential, ±0.1 kcal/mol)

O=C(O)[C@@H](Br)O[C@@](O)(F)c1nnc(Cl)c(C(F)(F)C(=O)O)n1:

conformer: shape, ΔE (kcal/mol)
- 1: O1-C2-O3-H23 -10°; O1-C2-C4-Br5 -33°; C2-C4-O6-C7 -68°; C4-O6-C7-O8 -127°; O6-C7-O8-H25 -131°; hydrogen bond O3-H···O20 1.84 Å; hydrogen bond O8-H···N11 2.02 Å; hydrogen bond O21-H···O1 1.96 Å, 0.00
- 2: O1-C2-O3-H23 2°; O1-C2-C4-Br5 -106°; C2-C4-O6-C7 89°; C4-O6-C7-O8 -44°; O6-C7-O8-H25 -89°; hydrogen bond O8-H···N11 2.12 Å, 0.30
- 3: O1-C2-O3-H23 2°; O1-C2-C4-Br5 -103°; C2-C4-O6-C7 93°; C4-O6-C7-O8 -43°; O6-C7-O8-H25 -106°; hydrogen bond O8-H···N11 2.03 Å, 0.48
- 4: O1-C2-O3-H23 -1°; O1-C2-C4-Br5 90°; C2-C4-O6-C7 87°; C4-O6-C7-O8 -45°; O6-C7-O8-H25 -118°; hydrogen bond O8-H···N11 2.01 Å, 1.34
- 5: O1-C2-O3-H23 -2°; O1-C2-C4-Br5 86°; C2-C4-O6-C7 86°; C4-O6-C7-O8 -45°; O6-C7-O8-H25 -88°; hydrogen bond O8-H···N22 2.13 Å, 3.02

O=C(O)[C@@H](Br)O[C@](O)(F)c1nnc(Cl)c(C(F)(F)C(=O)O)n1:

- 1: O1-C2-O3-H23 -10°; O1-C2-C4-Br5 -101°; C2-C4-O6-C7 129°; C4-O6-C7-O8 166°; O6-C7-O8-H25 -45°; hydrogen bond O3-H···O20 2.24 Å; hydrogen bond O21-H···O1 2.02 Å, 0.00
- 2: O1-C2-O3-H23 176°; O1-C2-C4-Br5 88°; C2-C4-O6-C7 122°; C4-O6-C7-O8 164°; O6-C7-O8-H25 157°; hydrogen bond O3-H···O6 2.10 Å; hydrogen bond O8-H···N11 2.17 Å; hydrogen bond O21-H···O1 1.84 Å, 2.56
- 3: O1-C2-O3-H23 -2°; O1-C2-C4-Br5 78°; C2-C4-O6-C7 123°; C4-O6-C7-O8 157°; O6-C7-O8-H25 148°; hydrogen bond O8-H···N11 2.09 Å, 3.73
- 4: O1-C2-O3-H23 3°; O1-C2-C4-Br5 -99°; C2-C4-O6-C7 146°; C4-O6-C7-O8 48°; O6-C7-O8-H25 77°, 3.96
- 5: O1-C2-O3-H23 -1°; O1-C2-C4-Br5 83°; C2-C4-O6-C7 120°; C4-O6-C7-O8 161°; O6-C7-O8-H25 158°; hydrogen bond O8-H···N22 2.17 Å, 4.94

CC(=O)/C=C/C(=O)COC(C)=O:

- 1: C1-C2-C4-C5 2°; C4-C5-C6-O7 -178°; C5-C6-C8-O9 179°; C6-C8-O9-C10 -74°; C8-O9-C10-C11 173°, 0.00
- 2: C1-C2-C4-C5 179°; C4-C5-C6-O7 -1°; C5-C6-C8-O9 -179°; C6-C8-O9-C10 74°; C8-O9-C10-C11 -173°, 0.18
- 3: C1-C2-C4-C5 1°; C4-C5-C6-O7 2°; C5-C6-C8-O9 -178°; C6-C8-O9-C10 73°; C8-O9-C10-C11 -173°, 0.66
- 4: C1-C2-C4-C5 -2°; C4-C5-C6-O7 -154°; C5-C6-C8-O9 29°; C6-C8-O9-C10 60°; C8-O9-C10-C11 -180°, 0.89
- 5: C1-C2-C4-C5 -1°; C4-C5-C6-O7 4°; C5-C6-C8-O9 18°; C6-C8-O9-C10 69°; C8-O9-C10-C11 178°, 1.37